Bond dissociation enthalpies, calculated (gas phase, 298.15 K, ±0.6 kcal/mol)

**CC(=O)c1cc(C#N)no1**

bond,radicals formed,bond dissociation enthalpy (kcal/mol)
C-C,methyl radical ([CH3]) + N#Cc1cc([C]=O)on1,89.8
C-H,[CH2]C(=O)c1cc(C#N)no1 + hydrogen atom ([H]),95.8
C-C,acetyl radical (C[C]=O) + N#Cc1c[c]on1,103.5
C-H,CC(=O)c1[c]c(C#N)no1 + hydrogen atom ([H]),124.1
C-C,CC(=O)c1c[c]no1 + [C]#N,132.4

**C#CCC(=O)c1cccc(C2CC2)c1**

bond,radicals formed,bond dissociation enthalpy (kcal/mol)
C-C,C#C[CH2] + O=[C]c1cccc(C2CC2)c1,71.4
C-H,C#C[CH]C(=O)c1cccc(C2CC2)c1 + hydrogen atom ([H]),85.5
C-H,C#CCC(=O)c1cccc([C]2CC2)c1 + hydrogen atom ([H]),98.0
C-C,C#CC[C]=O + [c]1cccc(C2CC2)c1,99.0
C-H,C#CCC(=O)c1cccc(C2[CH]C2)c1 + hydrogen atom ([H]),108.3
C-H,C#CCC(=O)c1[c]c(C2CC2)ccc1 + hydrogen atom ([H]),111.2
C-H,C#CCC(=O)c1cc[c]c(C2CC2)c1 + hydrogen atom ([H]),112.4
C-H,C#CCC(=O)c1[c]ccc(C2CC2)c1 + hydrogen atom ([H]),112.6
C-H,C#CCC(=O)c1c[c]cc(C2CC2)c1 + hydrogen atom ([H]),112.8
C-C,C#CCC(=O)c1c[c]ccc1 + [CH]1CC1,113.1
C-C,[C]#C + [CH2]C(=O)c1cccc(C2CC2)c1,117.8
C-H,[C]#CCC(=O)c1cccc(C2CC2)c1 + hydrogen atom ([H]),133.6

**CCc1cnc(Cc2ccccc2)nc1**

bond,radicals formed,bond dissociation enthalpy (kcal/mol)
C-C,methyl radical ([CH3]) + [CH2]c1cnc(Cc2ccccc2)nc1,78.2
C-H,CCc1cnc([CH]c2ccccc2)nc1 + hydrogen atom ([H]),82.4
C-H,C[CH]c1cnc(Cc2ccccc2)nc1 + hydrogen atom ([H]),88.0
C-C,CCc1cn[c]nc1 + benzyl radical ([CH2]c1ccccc1),90.0
C-C,[CH2]c1ncc(CC)cn1 + phenyl radical ([c]1ccccc1),93.1
C-H,[CH2]Cc1cnc(Cc2ccccc2)nc1 + hydrogen atom ([H]),101.9
C-C,ethyl radical ([CH2]C) + [c]1cnc(Cc2ccccc2)nc1,104.5
C-H,CCc1[c]nc(Cc2ccccc2)nc1 + hydrogen atom ([H]),105.7
C-H,CCc1cnc(Cc2c[c]ccc2)nc1 + hydrogen atom ([H]),112.4
C-H,CCc1cnc(Cc2cc[c]cc2)nc1 + hydrogen atom ([H]),112.8
C-H,CCc1cnc(Cc2[c]cccc2)nc1 + hydrogen atom ([H]),113.1